Vibrations of C=C[C@@H](OC/C=C\CC(=O)O)c1ccc(Cl)cc1, C14H15ClO3 (calculated, gas phase, harmonic):

Harmonic vibrations (cm^-1): 14, 31, 47, 58, 64, 74, 97, 128, 144, 165, 200, 204, 255, 272, 310, 336, 349, 402, 418, 432, 474, 488, 528, 554, 564, 588, 618, 639, 652, 670, 725, 732, 743, 843, 848, 863, 902, 940, 948, 956, 966, 986, 988, 997, 1010, 1018, 1033, 1037, 1102, 1116, 1118, 1127, 1158, 1164, 1192, 1228, 1232, 1267, 1284, 1298, 1308, 1315, 1322, 1351, 1375, 1383, 1408, 1439, 1446, 1447, 1457, 1505, 1527, 1623, 1643, 1692, 1716, 1815, 2993, 3042, 3049, 3092, 3103, 3152, 3156, 3170, 3178, 3181, 3185, 3209, 3211, 3257, 3772
Zero-point energy: 689 kJ/mol
Entropy at 298.15 K (vibrations below 60 cm^-1 counted as 60): 571.6 J/(mol K)
Rotational constants (GHz): 0.438, 0.317, 0.210